Computed electron affinities of radicals (gas phase, 298.15 K, ±0.5 kcal/mol):

radical: anion | electron affinity (kcal/mol)
- [CH2]C(=O)OCSC: [CH2-]C(=O)OCSC | 47.5
- [C]#CC(C)OC(C)=O: [C-]#CC(C)OC(C)=O | 76.2
- C#CC(C)OC([CH2])=O: C#CC(C)OC([CH2-])=O | 44.8
- [CH2]C(=O)OC(C)C(=C)C: C=C(C)C(C)OC([CH2-])=O | 41.9
- [CH2]C(=O)OC(C)CC=C: C=CCC(C)OC([CH2-])=O | 42.2
- CC(=O)OC(C)B([O])O: CC(=O)OC(C)B([O-])O | 76.2
- [CH2]C(=O)OC(C)Br: [CH2-]C(=O)OC(C)Br | 53.6
- [CH2]C(=O)OC(C)C(C)C: [CH2-]C(=O)OC(C)C(C)C | 40.8
- [CH2]C(=O)OC(C)C(F)F: [CH2-]C(=O)OC(C)C(F)F | 49.0